Enthalpies of homolysis, computed (isolated molecules, 298.15 K, ±2 kJ/mol)

N#CCS(=O)(=O)NCCl

bond: radicals formed | enthalpy of homolysis (kJ/mol)
- C-S: [CH2]C#N + O=[S](=O)NCCl | 265.0
- N-S: N#CC[S](=O)=O + [NH]CCl | 324.7
- C-Cl: [CH2]NS(=O)(=O)CC#N + [Cl] | 337.8
- C-N: N#CCS([NH])(=O)=O + [CH2]Cl | 379.1
- C-H: N#C[CH]S(=O)(=O)NCCl + [H] | 404.4
- C-H: N#CCS(=O)(=O)N[CH]Cl + [H] | 408.0
- N-H: N#CCS(=O)(=O)[N]CCl + [H] | 449.7
- C-C: [C]#N + [CH2]S(=O)(=O)NCCl | 491.1

N#CCS(=O)(=O)NCF

- C-S: [CH2]C#N + O=[S](=O)NCF | 266.8
- N-S: N#CC[S](=O)=O + [NH]CF | 325.6
- C-H: N#C[CH]S(=O)(=O)NCF + [H] | 406.1
- C-N: N#CCS([NH])(=O)=O + [CH2]F | 408.0
- C-H: N#CCS(=O)(=O)N[CH]F + [H] | 425.5
- N-H: N#CCS(=O)(=O)[N]CF + [H] | 451.5
- C-F: [CH2]NS(=O)(=O)CC#N + [F] | 470.5
- C-C: [C]#N + [CH2]S(=O)(=O)NCF | 492.0

N#CCS(=O)(=O)NCc1ccccc1

- C-S: [CH2]C#N + O=[S](=O)NCc1ccccc1 | 267.7
- N-S: N#CC[S](=O)=O + [NH]Cc1ccccc1 | 335.2
- C-N: N#CCS([NH])(=O)=O + [CH2]c1ccccc1 | 338.8
- C-H: N#CCS(=O)(=O)N[CH]c1ccccc1 + [H] | 365.0
- C-H: N#C[CH]S(=O)(=O)NCc1ccccc1 + [H] | 403.6
- C-C: [CH2]NS(=O)(=O)CC#N + [c]1ccccc1 | 419.0
- N-H: N#CCS(=O)(=O)[N]Cc1ccccc1 + [H] | 437.8
- C-H: N#CCS(=O)(=O)NCc1[c]cccc1 + [H] | 472.9
- C-H: N#CCS(=O)(=O)NCc1cc[c]cc1 + [H] | 473.5
- C-H: N#CCS(=O)(=O)NCc1c[c]ccc1 + [H] | 473.8
- C-C: [C]#N + [CH2]S(=O)(=O)NCc1ccccc1 | 499.0